Distorted molecules: calculated forces (eV/Å, ±0.009) and positions (Å); atoms in the order of the SMILES, hydrogens last

FCCCC1CC1

Energy above the relaxed shape: 5.716 eV

18
forces, positions
F -0.744 -0.034 0.194 0.542 2.343 -0.792
C 3.794 -0.496 -3.245 0.840 1.880 0.526
C -2.907 0.611 6.659 1.634 0.497 0.233
C 6.660 -0.584 -3.133 0.731 -0.642 -0.319
C 2.744 1.900 -3.940 -0.533 -1.011 0.355
C 8.501 8.313 -6.155 -1.587 -1.574 -0.488
C -6.543 7.412 4.522 -1.604 -0.237 -0.256
H -1.055 -1.175 0.793 1.571 2.695 0.808
H -0.882 0.042 0.818 -0.063 1.766 1.052
H -0.140 0.883 -1.091 1.808 0.092 1.318
H 0.551 -0.275 -1.683 2.648 0.733 0.026
H -1.288 -2.080 1.330 0.735 -0.164 -1.393
H -3.232 2.059 -0.289 1.713 -1.564 -0.334
H -0.059 -0.377 3.239 -0.513 -1.223 1.337
H -9.654 -13.561 5.875 -1.985 -2.285 -0.275
H 1.190 0.012 -2.157 -1.247 -1.852 -1.425
H 1.549 -0.888 -2.379 -2.371 0.091 0.676
H 1.515 -1.766 0.645 -1.774 0.659 -0.951

FC(F)CC1CC1

Energy above the relaxed shape: 0.257 eV

15
forces, positions
F -2.172 0.887 2.305 2.222 -1.596 -0.155
C 1.277 -0.932 -1.238 1.236 -1.200 0.902
F 0.231 0.295 -0.522 1.173 -2.232 1.787
C 0.333 -0.163 -0.333 -0.114 -0.961 0.286
C 0.011 0.029 -0.055 -0.090 0.193 -0.678
C -0.010 0.010 -0.036 -1.346 0.976 -0.913
C 0.021 0.014 0.005 -0.211 1.593 -0.142
H 0.289 -0.113 -0.294 1.642 -0.334 1.422
H -0.016 0.018 0.008 -0.424 -1.885 -0.205
H 0.060 -0.004 0.064 -0.817 -0.759 1.095
H -0.006 -0.015 0.037 0.561 0.063 -1.532
H -0.015 -0.002 0.016 -2.226 0.683 -0.361
H 0.006 -0.015 0.028 -1.537 1.342 -1.910
H -0.007 -0.015 0.008 0.361 2.374 -0.618
H -0.004 0.006 0.005 -0.339 1.709 0.924

N[C@H](N[C@@H]1CO1)C(=O)O

Energy above the relaxed shape: 2.685 eV

17
forces, positions
N -0.172 -0.033 0.049 1.754 0.430 1.611
C 0.098 0.262 -0.261 0.943 0.521 0.425
N 3.070 -3.632 2.370 -0.333 -0.112 0.690
C -1.241 14.048 -0.271 -1.365 -0.063 -0.081
C -3.867 -4.587 -0.744 -2.463 -0.718 -0.416
O 0.750 -2.015 -1.712 -1.573 -0.263 -1.447
C 0.034 -0.026 -0.015 1.768 -0.088 -0.729
O -0.060 0.018 0.025 2.968 -0.017 -0.731
O -0.105 -0.009 0.037 1.106 -0.661 -1.731
H 0.005 0.027 -0.006 1.463 1.102 2.304
H -0.041 -0.017 -0.039 2.724 0.579 1.369
H -0.118 -0.025 0.007 0.710 1.547 0.105
H 1.212 -0.434 0.917 -0.253 -1.093 0.909
H 0.672 -3.148 0.054 -1.694 1.303 -0.026
H 0.208 0.370 0.569 -3.491 -0.405 -0.541
H -0.640 -0.780 -0.772 -2.322 -1.749 -0.114
H 0.194 -0.020 -0.206 0.137 -0.629 -1.613

CN(C)/C=C/C=C/Cc1ccccc1

Energy above the relaxed shape: 0.682 eV

31
forces, positions
C -0.024 0.010 0.000 -0.106 2.934 -3.423
N -0.006 0.029 -0.035 -1.359 2.249 -3.206
C 0.021 -0.039 0.022 -2.526 2.992 -3.641
C 0.003 -0.002 0.014 -1.500 1.572 -2.010
C -0.035 -0.011 0.010 -0.547 1.347 -1.083
C 0.031 0.004 -0.005 -0.807 0.540 0.092
C -0.059 0.021 0.000 0.087 0.293 1.061
C -0.082 0.058 -0.224 -0.195 -0.539 2.275
C 0.329 0.581 2.337 0.732 -1.726 2.411
C 1.964 -6.661 -8.818 1.317 -1.945 3.732
C -1.067 1.933 1.047 2.179 -3.123 3.762
C -0.271 0.383 0.046 2.422 -3.947 2.669
C -0.008 0.022 0.016 1.821 -3.662 1.447
C 0.173 -0.037 0.458 0.985 -2.559 1.319
H 0.022 -0.014 0.008 0.717 2.227 -3.353
H -0.003 -0.001 -0.001 0.062 3.736 -2.692
H -0.003 0.001 0.000 -0.107 3.365 -4.421
H 0.006 0.004 -0.019 -2.427 3.242 -4.694
H -0.011 0.003 0.001 -3.413 2.375 -3.515
H -0.002 0.017 0.003 -2.665 3.919 -3.072
H 0.002 -0.005 -0.001 -2.494 1.166 -1.856
H 0.017 0.004 -0.001 0.446 1.762 -1.195
H -0.003 0.000 0.000 -1.804 0.118 0.185
H 0.017 0.002 0.001 1.088 0.702 0.974
H -0.029 0.011 -0.006 -1.230 -0.886 2.236
H -0.013 0.008 -0.021 -0.102 0.071 3.177
H -1.107 3.829 5.101 1.152 -1.382 4.483
H 0.160 -0.214 0.005 2.642 -3.335 4.715
H 0.000 0.028 0.055 3.075 -4.802 2.768
H 0.003 -0.019 -0.030 2.007 -4.297 0.592
H -0.024 0.055 0.035 0.528 -2.332 0.365

O=CCC(=O)/C=C/CF

Energy above the relaxed shape: 0.407 eV

16
forces, positions
O 0.511 0.373 0.097 0.615 -2.607 0.215
C -1.912 -2.140 0.348 0.501 -2.093 -0.877
C -0.259 -0.700 -4.105 1.072 -0.820 -1.287
C 0.032 0.564 1.852 0.000 0.211 -1.521
O -0.443 0.144 -1.101 -0.447 0.419 -2.610
C -1.064 0.728 -3.525 -0.499 0.939 -0.311
C 0.342 -0.546 4.147 -0.161 0.644 0.890
C 0.681 -0.382 -0.984 -0.734 1.319 2.138
F -0.199 0.188 0.050 -1.612 2.309 1.785
H 0.552 0.594 -0.055 -0.188 -2.632 -1.584
H -0.501 0.177 1.333 1.526 -0.981 -2.326
H 2.028 1.115 2.017 1.816 -0.576 -0.643
H 0.137 0.009 -0.052 -1.244 1.702 -0.508
H 0.231 -0.056 -0.056 0.503 -0.175 1.128
H -0.028 0.032 0.005 0.078 1.762 2.717
H -0.108 -0.098 0.025 -1.247 0.591 2.759

C=C/C=C(\C)C(=O)CC(=O)O

Energy above the relaxed shape: 0.353 eV

21
forces, positions
C 1.701 -0.849 -0.099 -1.117 -0.675 -3.377
C 0.047 0.243 0.300 -1.366 -0.030 -2.242
C 1.861 -1.628 -1.218 -0.511 -0.130 -1.084
C -1.076 1.622 1.450 -0.638 0.443 0.101
C 0.458 0.057 -2.031 -1.766 1.374 0.480
C -0.158 0.627 1.370 0.330 0.273 1.187
O 0.255 -0.917 -1.717 0.156 0.843 2.293
C 2.083 -1.411 -0.008 1.511 -0.587 0.944
C 1.559 -0.465 -0.647 2.544 -0.853 2.089
O -1.867 1.054 0.347 3.532 -1.546 1.860
O -1.072 0.217 -0.496 2.357 -0.250 3.259
H -0.763 0.168 -0.775 -1.727 -0.573 -4.228
H -0.776 0.420 0.409 -0.208 -1.297 -3.534
H -0.455 0.170 0.113 -2.208 0.627 -2.206
H -1.015 0.574 0.087 0.397 -0.773 -1.243
H 0.041 0.194 0.082 -1.381 2.351 0.734
H 0.239 0.092 0.350 -2.481 1.463 -0.349
H -0.902 -0.502 1.505 -2.262 0.979 1.305
H -0.181 0.678 0.045 1.237 -1.622 0.645
H -0.734 -0.083 0.660 2.155 -0.230 0.099
H 0.757 -0.258 0.274 1.490 0.249 3.161

CC(=O)[C@H]1NC(=O)NC1=O

Energy above the relaxed shape: 4.636 eV

16
forces, positions
C 0.689 -0.526 -2.433 2.156 -0.539 -0.841
C -3.472 -9.418 -0.544 0.743 -0.730 -0.719
O 2.678 7.119 0.833 0.206 -2.033 -0.891
C -4.282 -0.700 0.100 -0.169 0.335 -0.413
N -0.568 -1.025 1.493 -1.632 0.027 -0.416
C 26.007 9.372 -10.460 -2.209 0.063 0.925
O -22.960 -7.857 9.925 -3.100 -0.238 1.311
N -1.080 -2.415 -9.110 -1.047 0.846 1.686
C -4.597 -2.307 0.535 0.062 0.996 0.889
O 5.465 2.888 1.950 1.102 1.406 1.149
H 0.219 0.145 1.362 2.284 -0.086 -1.877
H 0.093 0.320 0.512 2.608 -1.529 -0.957
H 0.787 0.571 0.214 2.485 0.066 -0.028
H 0.814 2.124 -1.604 -0.118 0.995 -1.200
H 0.487 0.182 -0.270 -1.917 -0.860 -0.828
H -0.278 1.528 7.497 -1.145 0.985 2.561

C#C/C=C\OC(C=C)C=C

Energy above the relaxed shape: 0.395 eV

20
forces, positions
C 1.106 4.836 3.941 -0.772 -4.038 0.070
C -0.935 -3.772 -2.935 -0.553 -3.073 0.847
C -0.148 -2.151 1.195 -0.345 -2.003 1.735
C 0.844 3.248 1.151 -0.243 -0.770 1.331
O 0.123 1.020 -0.706 -0.317 -0.394 0.057
C -0.624 -0.227 -0.275 -0.133 1.037 -0.164
C 1.405 -0.931 -0.443 1.276 1.468 0.079
C -2.343 0.169 0.191 1.649 2.417 0.941
C 0.261 -1.177 0.618 -0.534 1.322 -1.600
C -0.385 -0.599 0.488 -0.868 0.393 -2.497
H -0.337 -1.582 -1.349 -0.940 -4.780 -0.602
H -0.018 0.186 -0.427 -0.265 -2.227 2.802
H -0.377 -0.861 -0.883 -0.014 0.041 2.081
H 0.049 -0.247 -0.204 -0.788 1.596 0.527
H -0.787 0.666 0.586 2.043 0.895 -0.508
H 0.708 -0.447 -0.405 0.859 2.959 1.509
H 1.175 0.180 0.047 2.636 2.736 1.096
H 0.014 0.955 -0.210 -0.450 2.336 -1.887
H 0.194 0.827 -0.248 -0.975 -0.671 -2.218
H 0.071 -0.092 -0.132 -1.141 0.703 -3.493